Computed bond strengths of O=C(NC1CCCCCC1)c1ccnnn1 (gas phase, 298.15 K, some bonds left out, ±0.6 kcal/mol)

| bond | radicals formed | bond dissociation enthalpy (kcal/mol) |
| --- | --- | --- |
| C-N | O=[C]c1ccnnn1 + [NH]C1CCCCCC1 | 107.0 |
| C-C | O=[C]NC1CCCCCC1 + [c]1ccnnn1 | 100.1 |
| N-H | O=C([N]C1CCCCCC1)c1ccnnn1 + [H] | 113.6 |
| C-H | O=C(N[C]1CCCCCC1)c1ccnnn1 + [H] | 89.1 |
| C-H | O=C(NC1[CH]CCCCC1)c1ccnnn1 + [H] | 96.6 |
| C-H | O=C(NC1C[CH]CCCC1)c1ccnnn1 + [H] | 96.3 |
| C-H | O=C(NC1CC[CH]CCC1)c1ccnnn1 + [H] | 96.1 |
| C-H | O=C(NC1CCCCCC1)c1[c]cnnn1 + [H] | 114.6 |
| C-H | O=C(NC1CCCCCC1)c1c[c]nnn1 + [H] | 108.2 |